## Conformers (computed, isolated molecules, atoms numbered as in the SMILES, hydrogens last, ±0.4 kJ/mol)

### O=C(/C=C\O)CO

{"conformer": "1", "shape": "O1-C2-C3-C4 0°; C3-C4-O5-H10 0°; O1-C2-C6-O7 0°; C2-C6-O7-H13 0°; hydrogen bond O5-H···O1 1.72 Å; hydrogen bond O7-H···O1 2.01 Å", "delta_e_kj_per_mol": 0.00}
{"conformer": "2", "shape": "O1-C2-C3-C4 -1°; C3-C4-O5-H10 1°; O1-C2-C6-O7 167°; C2-C6-O7-H13 -75°; hydrogen bond O5-H···O1 1.68 Å", "delta_e_kj_per_mol": 12.92}
{"conformer": "3", "shape": "O1-C2-C3-C4 0°; C3-C4-O5-H10 0°; O1-C2-C6-O7 179°; C2-C6-O7-H13 179°; hydrogen bond O5-H···O1 1.68 Å", "delta_e_kj_per_mol": 13.27}

13
O=C(/C=C\O)CO conformer 1, 0.00 kJ/mol
O -1.009 0.283 0.941
C -0.004 0.253 0.221
C 0.206 -0.763 -0.780
C -0.717 -1.737 -0.968
O -1.844 -1.848 -0.286
C 1.040 1.329 0.398
O 0.685 2.231 1.404
H 1.098 -0.750 -1.385
H -0.590 -2.511 -1.712
H -1.855 -1.101 0.356
H 1.994 0.844 0.630
H 1.163 1.844 -0.560
H -0.168 1.926 1.740

13
O=C(/C=C\O)CO conformer 2, 12.92 kJ/mol
O -0.744 -1.200 0.918
C -0.049 -0.534 0.140
C 0.021 0.904 0.201
C -0.706 1.569 1.135
O -1.501 0.991 2.016
C 0.769 -1.283 -0.895
O 1.300 -0.480 -1.926
H 0.656 1.447 -0.477
H -0.680 2.647 1.222
H -1.429 0.018 1.844
H 1.616 -1.728 -0.374
H 0.152 -2.100 -1.274
H 0.592 -0.251 -2.530

13
O=C(/C=C\O)CO conformer 3, 13.27 kJ/mol
O 1.502 0.617 -0.461
C 0.417 0.310 0.051
C -0.461 -0.678 -0.520
C -0.094 -1.312 -1.663
O 1.033 -1.091 -2.316
C 0.031 1.018 1.330
O -1.234 0.575 1.778
H -1.396 -0.912 -0.044
H -0.719 -2.064 -2.126
H 1.508 -0.394 -1.799
H 0.039 2.089 1.117
H 0.819 0.811 2.058
H -1.445 1.033 2.593

### CS(=O)(=O)CC=C=CC#N

{"conformer": "1", "shape": "C1-S2-C5-C6 -66°; S2-C5-C6-C7 113°", "delta_e_kj_per_mol": 0.00}
{"conformer": "2", "shape": "C1-S2-C5-C6 -174°; S2-C5-C6-C7 -110°", "delta_e_kj_per_mol": 6.03}
{"conformer": "3", "shape": "C1-S2-C5-C6 -60°; S2-C5-C6-C7 -89°", "delta_e_kj_per_mol": 8.32}

17
CS(=O)(=O)CC=C=CC#N conformer 1, 0.00 kJ/mol
C -0.887 -0.817 -1.544
S -0.162 0.752 -1.899
O 0.608 0.637 -3.100
O -1.177 1.757 -1.779
C 0.995 1.006 -0.559
C 0.288 1.168 0.751
C 0.388 0.293 1.713
C 0.485 -0.618 2.654
C -0.401 -1.742 2.674
N -1.108 -2.659 2.685
H -1.377 -0.782 -0.575
H -0.118 -1.583 -1.577
H -1.619 -0.981 -2.332
H 1.518 1.917 -0.853
H 1.696 0.174 -0.559
H -0.360 2.028 0.869
H 1.233 -0.551 3.432

17
CS(=O)(=O)CC=C=CC#N conformer 2, 6.03 kJ/mol
C 0.494 -0.840 2.894
S 0.335 0.435 1.684
O -1.009 0.927 1.723
O 1.440 1.336 1.829
C 0.561 -0.445 0.141
C 0.591 0.552 -0.977
C -0.375 0.651 -1.847
C -1.356 0.739 -2.715
C -1.351 -0.015 -3.931
N -1.371 -0.621 -4.918
H 0.352 -0.351 3.855
H 1.489 -1.271 2.834
H -0.280 -1.586 2.733
H 1.509 -0.978 0.217
H -0.263 -1.146 0.036
H 1.435 1.227 -1.029
H -2.202 1.387 -2.530

17
CS(=O)(=O)CC=C=CC#N conformer 3, 8.32 kJ/mol
C 2.120 0.310 -1.518
S 0.375 0.313 -1.792
O 0.094 1.176 -2.900
O -0.076 -1.046 -1.795
C -0.292 1.111 -0.333
C 0.048 0.385 0.932
C -0.700 -0.567 1.418
C -1.460 -1.532 1.880
C -2.495 -1.283 2.836
N -3.337 -1.106 3.610
H 2.345 -0.289 -0.641
H 2.469 1.334 -1.413
H 2.553 -0.145 -2.405
H -1.364 1.115 -0.528
H 0.073 2.136 -0.336
H 0.969 0.639 1.443
H -1.320 -2.550 1.543

### CC(=O)Oc1cccc(NCCO)c1

{"conformer": "1", "shape": "C1-C2-O4-C5 -179°; C2-O4-C5-C6 127°; C8-C9-N10-C11 -163°; C9-N10-C11-C12 -92°; N10-C11-C12-O13 -57°", "delta_e_kj_per_mol": 0.00}
{"conformer": "2", "shape": "C1-C2-O4-C5 180°; C2-O4-C5-C6 123°; C8-C9-N10-C11 -17°; C9-N10-C11-C12 90°; N10-C11-C12-O13 57°", "delta_e_kj_per_mol": 1.13}
{"conformer": "3", "shape": "C1-C2-O4-C5 179°; C2-O4-C5-C6 -105°; C8-C9-N10-C11 20°; C9-N10-C11-C12 172°; N10-C11-C12-O13 -57°", "delta_e_kj_per_mol": 1.46}
{"conformer": "4", "shape": "C1-C2-O4-C5 -179°; C2-O4-C5-C6 70°; C8-C9-N10-C11 -161°; C9-N10-C11-C12 176°; N10-C11-C12-O13 -59°", "delta_e_kj_per_mol": 1.53}
{"conformer": "5", "shape": "C1-C2-O4-C5 179°; C2-O4-C5-C6 -87°; C8-C9-N10-C11 20°; C9-N10-C11-C12 176°; N10-C11-C12-O13 -59°", "delta_e_kj_per_mol": 2.00}

### OB(O)C[C@@H](O)C(O)O

{"conformer": "1", "shape": "H10-O1-B2-O3 179°; O1-B2-O3-H11 -1°; O1-B2-C4-C5 -26°; B2-C4-C5-O6 51°; C4-C5-O6-H15 79°; hydrogen bond O1-H···O6 1.91 Å; hydrogen bond O6-H···O8 2.17 Å", "delta_e_kj_per_mol": 0.00}
{"conformer": "2", "shape": "H10-O1-B2-O3 177°; O1-B2-O3-H11 179°; O1-B2-C4-C5 -25°; B2-C4-C5-O6 51°; C4-C5-O6-H15 78°; hydrogen bond O1-H···O6 1.91 Å; hydrogen bond O6-H···O8 2.19 Å", "delta_e_kj_per_mol": 12.54}
{"conformer": "3", "shape": "H10-O1-B2-O3 -180°; O1-B2-O3-H11 5°; O1-B2-C4-C5 -90°; B2-C4-C5-O6 -165°; C4-C5-O6-H15 66°; hydrogen bond O8-H···O3 2.09 Å", "delta_e_kj_per_mol": 13.12}
{"conformer": "4", "shape": "H10-O1-B2-O3 -3°; O1-B2-O3-H11 174°; O1-B2-C4-C5 -75°; B2-C4-C5-O6 -47°; C4-C5-O6-H15 169°; hydrogen bond O6-H···O9 2.17 Å", "delta_e_kj_per_mol": 14.38}

18
OB(O)C[C@@H](O)C(O)O conformer 1, 0.00 kJ/mol
O -0.051 -1.488 2.297
B -0.867 -1.489 1.211
O -1.951 -2.315 1.197
C -0.612 -0.581 -0.062
C 0.175 0.693 0.225
O 1.379 0.422 0.946
C 0.548 1.473 -1.029
O 1.464 0.657 -1.728
O -0.550 1.818 -1.814
H 0.682 -0.874 2.157
H -1.995 -2.844 1.997
H -0.072 -1.176 -0.807
H -1.583 -0.336 -0.499
H -0.409 1.356 0.863
H 2.011 0.094 0.297
H 1.016 2.417 -0.747
H 1.825 1.168 -2.456
H -1.010 1.006 -2.048

18
OB(O)C[C@@H](O)C(O)O conformer 2, 12.54 kJ/mol
O 0.540 -2.642 0.824
B 1.360 -1.595 0.585
O 2.697 -1.832 0.730
C 0.811 -0.155 0.178
C -0.566 -0.165 -0.482
O -1.519 -0.899 0.286
C -1.134 1.228 -0.727
O -1.369 1.777 0.552
O -0.300 2.040 -1.496
H -0.381 -2.366 0.738
H 3.238 -1.070 0.531
H 0.769 0.468 1.078
H 1.528 0.320 -0.499
H -0.511 -0.671 -1.445
H -1.780 -0.326 1.015
H -2.066 1.149 -1.287
H -1.848 2.601 0.439
H 0.530 2.136 -1.021

18
OB(O)C[C@@H](O)C(O)O conformer 3, 13.12 kJ/mol
O -0.373 -1.218 2.346
B -0.223 -1.224 0.992
O -1.187 -1.859 0.253
C 1.014 -0.646 0.196
C 0.927 0.824 -0.227
O 1.903 1.140 -1.202
C -0.454 1.203 -0.748
O -0.910 0.345 -1.757
O -1.307 1.191 0.371
H 0.328 -0.757 2.805
H -1.916 -2.164 0.798
H 1.122 -1.240 -0.715
H 1.942 -0.773 0.755
H 1.137 1.476 0.620
H 1.680 0.643 -1.995
H -0.405 2.192 -1.205
H -1.081 -0.515 -1.350
H -2.196 1.382 0.063

18
OB(O)C[C@@H](O)C(O)O conformer 4, 14.38 kJ/mol
O -1.277 0.397 1.919
B -1.602 0.724 0.635
O -2.340 1.856 0.446
C -1.136 -0.230 -0.537
C 0.350 -0.077 -0.825
O 0.622 1.313 -0.894
C 1.226 -0.734 0.233
O 1.088 -2.126 0.241
O 2.547 -0.350 -0.088
H -1.594 1.060 2.537
H -2.456 2.072 -0.479
H -1.685 -0.006 -1.454
H -1.338 -1.272 -0.284
H 0.607 -0.556 -1.780
H 1.579 1.410 -0.897
H 0.949 -0.401 1.232
H 1.338 -2.445 -0.631
H 3.122 -0.635 0.624

### CO[C@@H](NNB(O)O)C(F)(F)n1nnc(C#N)n1

{"conformer": "1", "shape": "C1-O2-C3-N4 78°; O2-C3-N4-N5 -163°; C3-N4-N5-B6 119°; N4-N5-B6-O7 179°; N5-B6-O7-H25 -180°", "delta_e_kj_per_mol": 0.00}
{"conformer": "2", "shape": "C1-O2-C3-N4 83°; O2-C3-N4-N5 44°; C3-N4-N5-B6 115°; N4-N5-B6-O7 -175°; N5-B6-O7-H25 -180°", "delta_e_kj_per_mol": 2.05}
{"conformer": "3", "shape": "C1-O2-C3-N4 85°; O2-C3-N4-N5 50°; C3-N4-N5-B6 -90°; N4-N5-B6-O7 -1°; N5-B6-O7-H25 180°", "delta_e_kj_per_mol": 19.87}
{"conformer": "4", "shape": "C1-O2-C3-N4 73°; O2-C3-N4-N5 44°; C3-N4-N5-B6 128°; N4-N5-B6-O7 11°; N5-B6-O7-H25 -171°", "delta_e_kj_per_mol": 23.93}
{"conformer": "5", "shape": "C1-O2-C3-N4 145°; O2-C3-N4-N5 -89°; C3-N4-N5-B6 -80°; N4-N5-B6-O7 -175°; N5-B6-O7-H25 -179°", "delta_e_kj_per_mol": 24.90}

### NCC1([N+](=O)[O-])CCCC1

{"conformer": "1", "shape": "H11-N1-C2-C3 80°; N1-C2-C3-N4 -68°; C2-C3-N4-O5 -7°", "delta_e_kj_per_mol": 0.00}
{"conformer": "2", "shape": "H11-N1-C2-C3 53°; N1-C2-C3-N4 59°; C2-C3-N4-O5 51°", "delta_e_kj_per_mol": 3.05}
{"conformer": "3", "shape": "H11-N1-C2-C3 -81°; N1-C2-C3-N4 59°; C2-C3-N4-O5 33°", "delta_e_kj_per_mol": 3.44}
{"conformer": "4", "shape": "H11-N1-C2-C3 -57°; N1-C2-C3-N4 -61°; C2-C3-N4-O5 101°", "delta_e_kj_per_mol": 7.94}
{"conformer": "5", "shape": "H11-N1-C2-C3 61°; N1-C2-C3-N4 -71°; C2-C3-N4-O5 92°", "delta_e_kj_per_mol": 9.59}